## Calculated geometry (isolated molecules, Å, at the energy minimum)

36
C15H17N3O
H -2.782 -0.300 -3.089
H -0.474 1.198 -3.899
H -0.730 -1.918 -1.978
C -2.019 0.293 -2.587
C 0.470 0.625 1.499
C 1.806 -1.486 -1.038
C -0.033 -2.690 0.346
H 0.577 0.785 -1.744
C 0.492 1.689 2.455
H 2.454 -0.402 -2.843
C 0.866 1.439 3.782
H -1.568 -3.613 1.493
N 0.147 2.917 2.044
H -0.973 -2.071 2.158
H -1.583 0.483 -0.592
C 1.587 -0.951 -2.482
H -0.725 -0.528 -4.160
C -1.233 -2.611 1.248
C 0.439 -1.365 -0.279
H 2.126 -2.525 -1.027
C 0.465 -0.295 0.713
N 0.903 2.397 4.702
H 0.588 4.413 5.020
H -2.405 1.305 -2.480
H 2.554 -0.894 -0.516
H -0.085 4.869 2.657
H 1.140 0.439 4.090
C 0.333 -0.111 -2.327
C -0.516 -0.990 -1.432
H 1.402 -1.778 -3.170
C 0.189 3.871 2.972
O 0.498 -3.736 0.058
H -2.025 -2.045 0.753
C 0.563 3.619 4.287
C -0.679 0.253 -3.400
N -1.768 -0.283 -1.234

Structure: CC(=O)[C@@]1(C#Cc2cnccn2)CC[C@H]2CCN[C@@H]21